Calculated effects of one substituent (isolated molecules, 298.15 K, ±2 kJ/mol)

**Bond dissociation enthalpy**

substituent     molecule            product                     bond dissociation enthalpy (kJ/mol)
methylsulfonyl  COCC(C)CS(C)(=O)=O  COC[C](C)CS(C)(=O)=O + [H]  400.4
vinyl           C=CCC(C)COC         C=CC[C](C)COC + [H]         410.9
cyclopropyl     COCC(C)CC1CC1       COC[C](C)CC1CC1 + [H]       408.8
isopropyl       COCC(C)CC(C)C       COC[C](C)CC(C)C + [H]       408.0
phenyl          COCC(C)Cc1ccccc1    COC[C](C)Cc1ccccc1 + [H]    409.0

**Deprotonation enthalpy**

substituent          molecule                     product                          deprotonation enthalpy (kJ/mol)
2-thienyl            N#CCc1cccc(-c2cccs2)c1       N#C[CH-]c1cccc(-c2cccs2)c1       1449.3
nitroamino           N#CCc1cccc(N[N+](=O)[O-])c1  N#C[CH-]c1cccc(N[N+](=O)[O-])c1  1425.6
methylperoxy         COOc1cccc(CC#N)c1            COOc1cccc([CH-]C#N)c1            1457.1
dimethoxyphosphoryl  COP(=O)(OC)c1cccc(CC#N)c1    COP(=O)(OC)c1cccc([CH-]C#N)c1    1441.7
4-methylphenyl       Cc1ccc(-c2cccc(CC#N)c2)cc1   Cc1ccc(-c2cccc([CH-]C#N)c2)cc1   1459.0

**Proton affinity**

substituent      molecule             product                  proton affinity (kJ/mol)
trifluoromethyl  Cc1ccc(C(F)(F)F)nn1  Cc1ccc(C(F)(F)F)n[nH+]1  898.7
methylthio       CSc1ccc(C)nn1        CSc1ccc(C)[nH+]n1        951.6
acetamido        CC(=O)Nc1ccc(C)nn1   CC(=O)Nc1ccc(C)[nH+]n1   949.2
carbamoyl        Cc1ccc(C(N)=O)nn1    Cc1ccc(C(N)=O)n[nH+]1    916.4
isopropyl        Cc1ccc(C(C)C)nn1     Cc1ccc(C(C)C)n[nH+]1     958.5